Electron affinities of radicals, calculated (gas phase, 298.15 K, ±0.019 eV):

radical: anion | electron affinity (eV)
[C]#CC=CC#N: [C-]#CC=CC#N | 3.924
[C]#CC=CC(=O)OC: [C-]#CC=CC(=O)OC | 3.592
[C]#CC=CC(C)(C)C: [C-]#CC=CC(C)(C)C | 3.061
[C]#CC=CC1CC1: [C-]#CC=CC1CC1 | 2.935
[C]#CC=CCC#C: [C-]#CC=CCC#C | 3.221
[C]#CCC=CC#C: [C-]#CCC=CC#C | 3.162
[C]#CC=CCC=C: [C-]#CC=CCC=C | 3.127
[C]#CC=CCCl: [C-]#CC=CCCl | 3.393
[C]#CC=COOC: [C-]#CC=COOC | 3.000